## Computed conformers of CN1CCC[C@H]1C(=O)Oc1cnn[nH]1 (isolated molecules, atoms numbered as in the SMILES, hydrogens last, ±0.1 kcal/mol)

conformer,shape,relative energy (kcal/mol)
1,C5-C6-C7-O8 110°; C6-C7-O9-C10 177°; C7-O9-C10-C11 -178°; hydrogen bond N14-H···O8 2.10 Å,0.00
2,C5-C6-C7-O8 85°; C6-C7-O9-C10 175°; C7-O9-C10-C11 -175°; hydrogen bond N14-H···O8 2.10 Å,0.25
3,C5-C6-C7-O8 -117°; C6-C7-O9-C10 -179°; C7-O9-C10-C11 -179°; hydrogen bond N14-H···O8 2.10 Å,0.52
4,C5-C6-C7-O8 -49°; C6-C7-O9-C10 178°; C7-O9-C10-C11 -179°; hydrogen bond N14-H···O8 2.09 Å,1.16
5,C5-C6-C7-O8 112°; C6-C7-O9-C10 178°; C7-O9-C10-C11 2°,1.58